Conformers of COC(=O)n1nnc(C(=O)O[C@H]2O[C@@H](C)OC[C@H]2C)n1 (computed, isolated molecules, atoms numbered as in the SMILES, hydrogens last, from a machine-learned potential, ±0.004 eV):

conformer	shape	relative energy (eV)
1	C1-O2-C3-O4 0°; O2-C3-N5-N6 -178°; N7-C8-C9-O10 179°; C8-C9-O11-C12 -177°; C9-O11-C12-O13 81°; O11 on C12 equatorial; C15 on C14 equatorial; C19 on C18 axial	0.000
2	C1-O2-C3-O4 0°; O2-C3-N5-N6 0°; N7-C8-C9-O10 178°; C8-C9-O11-C12 -177°; C9-O11-C12-O13 81°; O11 on C12 equatorial; C15 on C14 equatorial; C19 on C18 axial	0.002
3	C1-O2-C3-O4 0°; O2-C3-N5-N6 1°; N7-C8-C9-O10 -3°; C8-C9-O11-C12 180°; C9-O11-C12-O13 158°; O11 on C12 equatorial; C15 on C14 equatorial; C19 on C18 axial	0.043
4	C1-O2-C3-O4 0°; O2-C3-N5-N6 179°; N7-C8-C9-O10 -173°; C8-C9-O11-C12 -174°; C9-O11-C12-O13 131°	0.196
5	C1-O2-C3-O4 0°; O2-C3-N5-N6 1°; N7-C8-C9-O10 180°; C8-C9-O11-C12 -178°; C9-O11-C12-O13 80°	0.231